Distorted molecules: computed positions (pm) and forces (nN, ±0.014); atoms in the order of the SMILES, hydrogens last

C#C[C@@H]1O[C@H]1S(C)(=O)=O:

Energy above the relaxed shape: 1041 zJ

15
positions, forces
C 59.8 341.8 149.5 0.197 28.403 7.517
C 52.9 242.0 103.0 -0.576 -28.617 -6.997
C 72.3 69.7 85.3 -2.958 15.694 1.194
O 123.4 61.5 -35.5 2.229 -3.870 -5.432
C -14.1 25.3 -13.2 -2.984 -3.348 -1.184
S -52.6 -158.3 16.2 -19.673 15.429 -2.310
C -50.4 -202.1 -140.5 13.984 -14.108 1.124
O -212.6 -136.6 49.3 10.127 -2.496 -1.829
O 31.3 -204.7 110.7 7.453 -5.557 6.067
H 49.8 459.6 145.4 0.763 -5.243 1.180
H 110.5 37.2 170.4 2.592 -3.511 5.365
H -92.0 92.6 -55.9 1.008 -1.627 0.508
H -40.3 -331.3 -123.4 -1.752 5.338 -1.867
H 65.3 -192.9 -182.6 -3.902 0.175 2.228
H -100.3 -164.9 -214.4 -6.510 3.338 -5.565

CC(=O)N[C@H]1C=C[C@H]([C@@H]2CO2)C=C1:

Energy above the relaxed shape: 57 zJ

26
positions, forces
C -291.4 241.4 255.5 -0.038 0.021 0.008
C -260.7 116.1 177.2 0.076 0.089 0.022
O -327.5 14.9 188.3 -0.065 -0.059 0.018
N -155.2 124.8 91.7 -0.033 -0.073 0.027
C -109.3 9.7 14.6 -0.574 0.119 0.213
C -61.7 55.4 -119.8 -4.167 0.290 2.922
C 57.3 26.2 -157.8 4.881 2.330 -8.906
C 162.9 -51.1 -94.4 0.397 -1.136 1.926
C 199.0 -173.3 -175.9 -0.130 0.033 -0.172
C 335.9 -223.9 -181.0 -0.048 0.116 0.026
O 280.8 -149.5 -290.2 0.032 -0.039 0.020
C 117.4 -91.7 42.5 0.512 -0.436 0.461
C -4.3 -66.2 90.5 -0.013 0.023 -0.079
H -388.7 278.5 224.0 0.005 0.000 0.003
H -217.3 319.9 241.8 -0.007 -0.016 0.000
H -298.2 215.6 360.9 0.010 -0.001 -0.005
H -95.4 205.4 95.8 0.005 0.026 0.005
H -197.9 -53.2 3.8 -0.007 -0.018 0.051
H -132.1 113.0 -178.5 0.287 -0.060 -0.130
H 88.2 65.3 -265.9 -0.975 -1.322 3.590
H 254.9 7.8 -86.3 -0.112 0.143 -0.096
H 117.4 -242.9 -193.4 0.017 0.023 0.012
H 413.0 -172.1 -125.1 -0.003 -0.007 -0.014
H 354.0 -328.5 -201.7 -0.006 -0.024 0.009
H 188.6 -146.2 103.4 -0.056 -0.012 0.079
H -32.3 -98.8 189.8 0.005 -0.006 0.011

C=C(C)/C=C/C=C/C=C/c1ccc(F)cc1:

Energy above the relaxed shape: 1647 zJ

31
positions, forces
C -365.2 168.0 -496.2 6.586 -3.300 1.383
C -305.2 182.3 -374.2 -7.073 5.019 2.394
C -388.0 306.7 -287.9 19.355 -14.574 11.299
C -202.0 94.3 -298.6 -16.701 -6.744 -43.754
C -161.5 120.7 -200.2 14.484 7.675 48.420
C -62.1 29.9 -113.7 -3.126 1.864 -6.669
C -22.8 38.0 11.7 5.394 -9.051 -7.334
C 80.4 -60.3 51.3 -8.556 21.348 22.025
C 121.3 -37.1 186.0 -3.625 1.375 -2.826
C 213.0 -114.5 260.2 1.708 -6.495 -1.975
C 276.6 -229.7 194.7 2.370 2.249 2.666
C 377.2 -306.5 258.4 -11.031 10.305 5.430
C 396.9 -281.2 390.2 -0.225 3.447 2.460
F 491.7 -353.1 453.7 -0.437 0.444 0.236
C 335.1 -169.5 456.3 1.105 -6.122 4.988
C 231.6 -105.5 397.3 -1.138 6.308 -0.273
H -297.3 93.1 -540.9 -1.937 -0.158 -2.005
H -430.9 229.0 -556.9 0.048 -0.001 1.026
H -419.6 251.1 -197.6 -0.706 0.986 -0.695
H -451.2 347.7 -334.0 -14.265 9.033 -10.861
H -304.0 366.6 -253.5 -0.595 1.022 -0.066
H -161.8 21.8 -374.4 -0.141 0.389 1.718
H -220.0 183.8 -110.2 2.358 -1.068 -4.746
H -30.9 -51.0 -177.1 1.021 -0.678 -0.211
H -64.5 105.0 64.2 -3.678 7.735 7.391
H 107.3 -121.9 -3.0 7.603 -16.806 -14.675
H 67.1 45.0 249.5 1.640 -2.294 -2.538
H 277.0 -239.7 90.3 -0.981 -0.035 -2.116
H 440.4 -364.2 224.7 8.869 -9.780 -7.115
H 340.8 -174.3 570.5 0.564 0.980 -2.789
H 182.9 -12.6 446.8 1.109 -3.076 -0.790

C=CCC/C(=N/O)c1ccc(C#N)cc1:

Energy above the relaxed shape: 404 zJ

27
positions, forces
C -190.8 113.1 165.6 2.292 7.208 20.257
C -254.0 19.2 126.7 -7.008 -11.478 -9.413
C -241.7 4.2 -21.7 -0.985 -1.683 -1.619
C -181.6 -131.5 -60.8 0.034 0.076 -0.192
C -44.8 -151.6 -2.0 -0.035 0.044 -0.068
N -30.8 -253.5 74.2 0.018 -0.042 0.061
O 99.7 -265.8 124.1 0.010 0.016 -0.012
C 61.2 -52.6 -33.3 -0.010 -0.008 -0.020
C 132.1 11.2 68.7 0.021 0.025 0.003
C 226.7 107.9 38.5 0.019 0.030 0.004
C 252.0 141.0 -94.8 0.005 -0.001 -0.028
C 350.2 240.7 -126.4 -0.100 -0.099 0.040
N 429.3 321.3 -152.0 0.085 0.088 -0.029
C 182.0 77.7 -197.5 0.000 -0.008 0.056
C 86.4 -17.9 -166.1 -0.005 -0.017 -0.009
H -205.9 120.7 304.9 0.917 0.074 -5.736
H -132.6 189.8 149.8 4.459 5.399 -3.588
H -314.3 -55.1 178.0 0.363 0.595 0.465
H -180.4 85.1 -61.7 -0.056 -0.080 0.019
H -340.1 12.3 -68.2 -0.024 -0.025 -0.196
H -244.9 -213.0 -26.0 -0.021 -0.021 -0.001
H -175.9 -138.2 -169.7 0.030 -0.055 0.001
H 93.9 -347.1 174.7 -0.010 -0.022 0.014
H 112.3 -15.0 171.4 0.001 -0.007 0.023
H 281.2 158.0 117.2 -0.010 -0.022 -0.013
H 202.2 103.7 -300.3 0.005 0.004 -0.022
H 31.9 -66.6 -245.8 0.001 0.007 0.004

N/C=C/C=C\C=C\Cl:

Energy above the relaxed shape: 33 zJ

16
positions, forces
N 306.9 103.6 102.8 3.353 2.456 3.983
C 174.2 103.3 122.2 -2.972 0.555 1.255
C 83.0 42.7 43.4 0.804 -1.247 -0.551
C -58.1 47.1 71.7 -0.054 0.624 -1.195
C -158.8 -5.2 -1.9 1.341 -0.471 0.336
C -139.2 -89.5 -116.9 2.109 0.405 0.268
C -239.4 -147.1 -179.1 -2.303 -0.468 -0.937
Cl -223.4 -243.2 -319.6 0.326 -0.478 -0.520
H 347.0 40.4 41.0 0.847 -1.925 -1.919
H 366.2 118.4 187.9 -1.582 -0.277 -2.295
H 140.8 163.6 209.1 0.291 -0.747 -1.030
H 122.4 -19.3 -39.7 -0.672 0.737 0.785
H -86.0 110.6 153.0 -0.210 0.337 0.913
H -259.3 9.9 30.2 -0.881 0.207 0.283
H -38.6 -108.3 -155.2 -0.415 0.240 0.342
H -343.0 -133.8 -152.0 0.023 0.052 0.279

COC(=O)[C@@H]1CCN([N+](=O)[O-])C(=O)C1:

Energy above the relaxed shape: 1839 zJ

24
positions, forces
C 267.9 -153.4 -190.0 7.589 11.572 21.682
O 137.0 -161.1 -151.9 5.153 -3.727 -7.028
C 121.3 -109.9 -42.5 -20.889 0.013 2.068
O 159.6 -46.5 42.1 13.413 7.094 8.647
C -34.9 -113.1 -24.8 -3.614 -2.134 4.082
C -126.4 -14.3 -98.9 3.845 2.147 8.382
C -102.1 131.2 -38.9 20.102 -12.542 8.705
N -100.1 150.6 106.0 -0.436 -18.535 -4.548
N -109.0 262.5 162.3 16.936 6.510 -27.917
O -168.3 275.9 247.1 -16.323 6.606 27.144
O -51.4 351.3 75.2 -2.197 -1.131 5.018
C -66.3 27.3 190.5 4.363 9.543 9.344
O -25.0 69.8 314.7 -3.695 -5.768 -10.760
C -75.0 -111.3 129.7 0.566 2.838 0.768
H 278.0 -194.0 -266.3 3.498 -10.855 -19.257
H 313.1 -51.4 -186.4 -2.130 -0.249 -1.426
H 361.1 -179.1 -92.8 -4.952 -1.011 -4.299
H -67.7 -211.1 -43.8 -0.889 -2.405 -1.821
H -224.7 -34.2 -69.3 -2.713 -1.385 -0.906
H -94.7 -20.5 -195.2 -0.188 0.741 -4.873
H -145.9 184.1 -94.0 -10.939 14.164 -10.882
H 29.7 158.0 -63.9 -6.073 -1.090 0.055
H -16.8 -181.5 194.9 -0.973 1.174 -1.065
H -184.0 -120.1 149.5 0.545 -1.570 -1.113